Bond lengths and angles (calculated, gas phase, atoms numbered as in the SMILES, hydrogens last):

C=C[C@@H]1CN(C(N)=O)CCO1:

| bond | length (Å) |
| --- | --- |
| C1=C2 | 1.330 |
| C2-C3 | 1.493 |
| C3-C4 | 1.531 |
| C4-N5 | 1.455 |
| N5-C6 | 1.376 |
| C6-N7 | 1.388 |
| C6=O8 | 1.218 |
| N5-C9 | 1.457 |
| C9-C10 | 1.516 |
| C10-O11 | 1.421 |
| O11-C3 | 1.413 |

| angle | value (degrees) |
| --- | --- |
| C1-C2-C3 | 124.5 |
| C2-C3-C4 | 111.0 |
| C2-C3-O11 | 109.8 |
| C4-C3-O11 | 109.9 |
| C3-C4-N5 | 110.2 |
| C4-N5-C6 | 122.6 |
| C4-N5-C9 | 111.8 |
| C6-N5-C9 | 116.7 |
| N5-C6-N7 | 115.6 |
| N5-C6-O8 | 123.0 |
| N7-C6-O8 | 121.4 |
| N5-C9-C10 | 109.7 |
| C9-C10-O11 | 110.8 |
| C10-O11-C3 | 111.4 |

C=C[C@@H]1CN(C=O)CCO1:

| bond | length (Å) |
| --- | --- |
| C1=C2 | 1.330 |
| C2-C3 | 1.493 |
| C3-C4 | 1.526 |
| C4-N5 | 1.448 |
| N5-C6 | 1.355 |
| C6=O7 | 1.215 |
| N5-C8 | 1.446 |
| C8-C9 | 1.519 |
| C9-O10 | 1.415 |
| O10-C3 | 1.418 |

| angle | value (degrees) |
| --- | --- |
| C1-C2-C3 | 124.6 |
| C2-C3-C4 | 111.1 |
| C2-C3-O10 | 109.7 |
| C4-C3-O10 | 110.0 |
| C3-C4-N5 | 109.3 |
| C4-N5-C6 | 121.3 |
| C4-N5-C8 | 115.3 |
| C6-N5-C8 | 123.0 |
| N5-C6-O7 | 125.3 |
| N5-C8-C9 | 109.1 |
| C8-C9-O10 | 110.7 |
| C9-O10-C3 | 111.4 |